**Calculated bonds broken and formed (isolated molecules, 298.15 K, bond dissociation enthalpies in kcal/mol, ±0.5 kcal/mol)**

C=CC(=C)c1ccc(Cl)cc1 + hydrogen chloride (Cl) -> C=CC(=C)Cl + chlorobenzene (Clc1ccccc1): ΔH 8.6 kcal/mol
  broken: C-C in C=CC(=C)c1ccc(Cl)cc1 105.2, Cl-H in hydrogen chloride (Cl) 103.0
  formed: C-Cl in C=CC(=C)Cl 86.2, C-H in chlorobenzene (Clc1ccccc1) 113.4